Computed positions (Å), a relaxed molecule. Atoms in the order of the SMILES, hydrogens last

18
C4H9NO3S
C -1.639 1.301 -1.109
S -0.853 -0.266 -1.285
O -1.748 -1.162 -1.950
O 0.463 -0.039 -1.831
C -0.641 -0.829 0.396
C 0.421 -0.030 1.097
N 0.062 1.004 1.746
C 1.859 -0.505 0.979
O 2.074 -1.468 -0.018
H -2.650 1.142 -0.747
H -1.649 1.738 -2.105
H -1.065 1.911 -0.418
H -1.602 -0.728 0.895
H -0.366 -1.878 0.289
H 0.873 1.471 2.154
H 2.137 -0.970 1.925
H 2.494 0.375 0.843
H 1.827 -1.072 -0.864

Bonds of each atom but hydrogen, with their lengths:
C1: S2 1.762, H10 1.086, H11 1.088, H12 1.086
S2: C1 1.762, O3 1.430, O4 1.443, C5 1.785
O3: S2 1.430
O4: S2 1.443
C5: S2 1.785, C6 1.503, H13 1.088, H14 1.090
C6: C5 1.503, N7 1.272, C8 1.519
N7: C6 1.272, H15 1.021
C8: C6 1.519, O9 1.403, H16 1.090, H17 1.094
O9: C8 1.403, H18 0.966

Double bonds: S2=O3, S2=O4, C6=N7

SMILES: CS(=O)(=O)CC(=N)CO